Effects of one substituent, calculated (isolated molecules, 298.15 K, ±1.9 kJ/mol):

**Bond dissociation enthalpy**

substituent: molecule, product, bond dissociation enthalpy (kJ/mol)
carboxy: C#CCOC(=O)C(O)C(=O)O, C#CCO[C]=O + O=C(O)[CH]O, 311.9
vinyl: C#CCOC(=O)C(O)C=C, C#CCO[C]=O + C=C[CH]O, 312.8
nitro: C#CCOC(=O)C(O)[N+](=O)[O-], C#CCO[C]=O + O=[N+]([O-])[CH]O, 319.0
amino: C#CCOC(=O)C(N)O, C#CCO[C]=O + N[CH]O, 370.0
cyclopropyl: C#CCOC(=O)C(O)C1CC1, C#CCO[C]=O + O[CH]C1CC1, 375.5
methyl: C#CCOC(=O)C(C)O, C#CCO[C]=O + C[CH]O, 378.5
H: C#CCOC(=O)CO, C#CCO[C]=O + [CH2]O, 380.9
isopropyl: C#CCOC(=O)C(O)C(C)C, C#CCO[C]=O + CC(C)[CH]O, 384.0

substituent: molecule, product, bond dissociation enthalpy (kJ/mol)
2-furyl: N#CCC(C#N)c1ccco1, [CH2]C#N + N#C[CH]c1ccco1, 244.0
isopropenyl: C=C(C)C(C#N)CC#N, C=C(C)[CH]C#N + [CH2]C#N, 255.4
4-(trifluoromethyl)phenyl: N#CCC(C#N)c1ccc(C(F)(F)F)cc1, [CH2]C#N + N#C[CH]c1ccc(C(F)(F)F)cc1, 261.2
amino: N#CCC(N)C#N, [CH2]C#N + N#C[CH]N, 272.2
hydroxy: N#CCC(O)C#N, [CH2]C#N + N#C[CH]O, 286.7
trifluoromethoxy: N#CCC(C#N)OC(F)(F)F, [CH2]C#N + N#C[CH]OC(F)(F)F, 299.2
methyl: CC(C#N)CC#N, C[CH]C#N + [CH2]C#N, 304.5
H: N#CCCC#N, [CH2]C#N + [CH2]C#N, 309.2

**Proton affinity**

substituent: molecule, product, proton affinity (kJ/mol)
H: CCOC(C)=S, CC[OH+]C(C)=S, 747.0
bromo: CCOC(=S)CBr, CC[OH+]C(=S)CBr, 749.5
difluoromethyl: CCOC(=S)CC(F)F, CC[OH+]C(=S)CC(F)F, 752.3
silyl: CCOC(=S)C[SiH3], CC[OH+]C(=S)C[SiH3], 753.6
2-thienyl: CCOC(=S)Cc1cccs1, CC[OH+]C(=S)Cc1cccs1, 775.7
methylthio: CCOC(=S)CSC, CC[OH+]C(=S)CSC, 786.8